Enthalpies of isomers, calculated (isolated molecules, 298.15 K)

**C5H13N2P (±0.18 kcal/mol)**

isomer         enthalpy above the lowest of these (kcal/mol)
CP(C)/C=N/CCN  0.0
CP(C)/C=N\CCN  2.6

**C9H16NP (±0.2 kcal/mol)**

isomer               enthalpy above the lowest of these (kcal/mol)
CC#C/C=C/N(C)CP(C)C  0.0
CC#C/C=C\N(C)CP(C)C  1.1

**C11H8N4O3S3 (±0.3 kcal/mol)**

isomer                                   enthalpy above the lowest of these (kcal/mol)
N#C/C(=N\O)c1nsc(Sc2ccccc2)c1S(N)(=O)=O  0.0
N#C/C(=N/O)c1nsc(Sc2ccccc2)c1S(N)(=O)=O  0.9

**C4H6Cl2O (±0.17 kcal/mol)**

isomer                   enthalpy above the lowest of these (kcal/mol)
Cl[C@@H]1CO[C@@H](Cl)C1  0.0
Cl[C@@H]1CO[C@H](Cl)C1   0.8

**C10H12N2O3 (±0.2 kcal/mol)**

isomer                                    enthalpy above the lowest of these (kcal/mol)
COC[C@@H]1N[C@H]1c1ccc([N+](=O)[O-])cc1   0.0
COC[C@@H]1N[C@@H]1c1ccc([N+](=O)[O-])cc1  1.8

**C11H14O2Si (±0.6 kcal/mol)**

isomer                                enthalpy above the lowest of these (kcal/mol)
C[Si](C)(C)C(=O)C(=O)c1ccccc1         0.0
O=C1OC[C@@H](Cc2ccccc2)[C@@H]1[SiH3]  8.4
Cc1ccc(/C=C/C(=O)OC[SiH3])cc1         22.0
O=C(/C=C\[SiH3])OCCc1ccccc1           22.8

**C12H27N3O2S2Si (±0.3 kcal/mol)**

isomer                                                             enthalpy above the lowest of these (kcal/mol)
C[C@@H]1S[C@](N)(S(N)(=O)=O)[C@@H]2CCNC[C@H]2[C@@H]1[Si](C)(C)C    0.0
C[C@@H]1S[C@@](N)(S(N)(=O)=O)[C@@H]2CCNC[C@@H]2[C@H]1[Si](C)(C)C   2.1
C[C@@H]1S[C@@](N)(S(N)(=O)=O)[C@@H]2CCNC[C@@H]2[C@@H]1[Si](C)(C)C  6.4
C[C@@H]1S[C@](N)(S(N)(=O)=O)[C@@H]2CCNC[C@@H]2[C@@H]1[Si](C)(C)C   8.8

**C5H10N2OS (±0.19 kcal/mol)**

isomer                 enthalpy above the lowest of these (kcal/mol)
C[S@@](=O)/C=C/C=N/CN  0.0
C[S@@](=O)/C=C\C=N\CN  2.0
C[S@@](=O)/C=C/C=N\CN  2.9
C[S@@](=O)/C=C\C=N/CN  6.6